**Calculated vibrations (gas phase, harmonic)**

O=C(OCN(C(=O)NC1CCCC1)C(F)F)c1cnc[nH]1, C12H16F2N4O3:

Harmonic vibrations (cm^-1): 10, 21, 31, 40, 42, 53, 68, 82, 100, 116, 127, 144, 189, 196, 228, 253, 283, 337, 368, 392, 452, 465, 500, 508, 560, 580, 615, 619, 636, 643, 662, 680, 755, 774, 778, 784, 813, 828, 861, 898, 899, 914, 925, 934, 953, 966, 984, 1001, 1008, 1037, 1062, 1074, 1093, 1111, 1128, 1152, 1154, 1168, 1209, 1213, 1240, 1243, 1265, 1277, 1297, 1308, 1314, 1328, 1332, 1343, 1351, 1360, 1368, 1380, 1391, 1413, 1439, 1451, 1464, 1490, 1491, 1502, 1503, 1524, 1527, 1594, 1606, 1754, 1768, 3034, 3038, 3051, 3057, 3071, 3097, 3108, 3119, 3120, 3126, 3184, 3206, 3265, 3272, 3518, 3660
Zero-point energy: 775.9 kJ/mol
Entropy at 298.15 K (vibrations below 60 cm^-1 counted as 60): 618.1 J/(mol K)
Rotational constants (GHz): 0.366, 0.196, 0.136

O=C(OCN1CCCCC1)[C@@H]1CCC[C@@H]2CNC[C@@H]21, C15H26N2O2:

Harmonic vibrations (cm^-1): 20, 33, 56, 74, 83, 87, 116, 144, 180, 205, 231, 248, 271, 291, 316, 326, 353, 397, 400, 422, 448, 472, 488, 519, 532, 586, 637, 672, 708, 767, 785, 814, 815, 823, 863, 863, 869, 871, 879, 909, 918, 923, 939, 975, 979, 991, 1005, 1028, 1037, 1052, 1060, 1064, 1069, 1109, 1109, 1126, 1138, 1149, 1161, 1170, 1181, 1182, 1196, 1220, 1226, 1240, 1241, 1270, 1285, 1291, 1295, 1304, 1307, 1325, 1340, 1343, 1353, 1361, 1362, 1364, 1373, 1381, 1388, 1392, 1397, 1405, 1406, 1412, 1423, 1431, 1446, 1483, 1490, 1492, 1493, 1496, 1498, 1501, 1505, 1515, 1525, 1536, 1781, 2949, 2960, 2978, 3014, 3017, 3019, 3021, 3032, 3037, 3039, 3043, 3049, 3052, 3065, 3068, 3070, 3078, 3081, 3082, 3088, 3092, 3092, 3098, 3102, 3163, 3576
Zero-point energy: 1070.0 kJ/mol
Entropy at 298.15 K (vibrations below 60 cm^-1 counted as 60): 561.8 J/(mol K)
Rotational constants (GHz): 0.658, 0.229, 0.195

O=C(OCNS(=O)(=O)[C@@H]1CC[C@@H]2OCC[C@@H]2C1)c1nnns1, C11H16N4O5S2:

Harmonic vibrations (cm^-1): 17, 22, 31, 41, 56, 64, 76, 102, 118, 141, 172, 180, 218, 235, 244, 249, 277, 291, 319, 353, 374, 420, 423, 465, 476, 486, 525, 530, 566, 598, 625, 644, 662, 699, 719, 758, 775, 780, 802, 820, 829, 846, 893, 914, 924, 932, 933, 936, 959, 1001, 1022, 1048, 1051, 1063, 1085, 1098, 1112, 1142, 1146, 1154, 1190, 1198, 1202, 1207, 1229, 1241, 1245, 1267, 1288, 1300, 1302, 1317, 1330, 1341, 1356, 1366, 1381, 1394, 1395, 1397, 1408, 1412, 1415, 1463, 1481, 1483, 1488, 1501, 1503, 1507, 1539, 1782, 2978, 3038, 3040, 3042, 3060, 3062, 3066, 3080, 3081, 3096, 3097, 3106, 3115, 3118, 3175, 3607
Zero-point energy: 772.4 kJ/mol
Entropy at 298.15 K (vibrations below 60 cm^-1 counted as 60): 622.2 J/(mol K)
Rotational constants (GHz): 0.314, 0.178, 0.128

O=C(OCNS(=O)(=O)[C@@H]1CC[C@H]2OCC[C@@H]2C1)c1nnns1, C11H16N4O5S2:

Harmonic vibrations (cm^-1): 14, 26, 33, 45, 59, 76, 86, 106, 128, 142, 185, 190, 215, 221, 247, 272, 300, 310, 337, 345, 386, 442, 453, 462, 470, 510, 520, 529, 550, 577, 593, 640, 648, 662, 684, 751, 781, 792, 810, 828, 831, 848, 867, 895, 905, 935, 944, 952, 984, 1010, 1020, 1043, 1077, 1088, 1098, 1113, 1124, 1133, 1149, 1160, 1186, 1189, 1195, 1212, 1237, 1243, 1255, 1269, 1286, 1300, 1315, 1316, 1328, 1336, 1348, 1362, 1373, 1381, 1392, 1400, 1416, 1419, 1432, 1458, 1480, 1496, 1497, 1502, 1504, 1511, 1535, 1771, 2929, 3015, 3040, 3042, 3043, 3046, 3058, 3059, 3089, 3097, 3101, 3109, 3122, 3124, 3202, 3604
Zero-point energy: 772.9 kJ/mol
Entropy at 298.15 K (vibrations below 60 cm^-1 counted as 60): 615.7 J/(mol K)
Rotational constants (GHz): 0.279, 0.214, 0.136

O=C(OCNS(=O)(=O)c1ccnnc1)C1CCCCCC1, C13H19N3O4S:

Harmonic vibrations (cm^-1): 22, 29, 40, 44, 61, 71, 95, 109, 134, 170, 181, 202, 239, 243, 265, 286, 293, 306, 310, 352, 371, 382, 408, 453, 462, 493, 521, 525, 549, 585, 616, 668, 693, 741, 751, 759, 760, 788, 834, 847, 864, 870, 893, 929, 962, 966, 980, 999, 1001, 1023, 1036, 1044, 1052, 1067, 1084, 1095, 1113, 1147, 1149, 1154, 1163, 1166, 1194, 1213, 1214, 1238, 1276, 1279, 1285, 1303, 1307, 1320, 1326, 1347, 1370, 1374, 1386, 1393, 1397, 1405, 1407, 1412, 1417, 1470, 1476, 1488, 1491, 1493, 1496, 1510, 1512, 1518, 1593, 1610, 1789, 3020, 3023, 3026, 3030, 3035, 3043, 3045, 3060, 3072, 3077, 3078, 3082, 3090, 3103, 3165, 3197, 3205, 3214, 3590
Zero-point energy: 860.6 kJ/mol
Entropy at 298.15 K (vibrations below 60 cm^-1 counted as 60): 607.0 J/(mol K)
Rotational constants (GHz): 0.448, 0.224, 0.176

O=C(OCO)[C@@H]1CCNC[C@@H]1N(C(=O)CC(F)F)C(F)(F)F, C11H15F5N2O4:

Harmonic vibrations (cm^-1): 28, 42, 48, 61, 62, 70, 79, 96, 116, 129, 160, 169, 177, 186, 217, 232, 248, 272, 311, 327, 353, 378, 387, 425, 451, 470, 498, 511, 531, 556, 570, 577, 593, 600, 628, 640, 731, 740, 751, 790, 812, 837, 869, 896, 914, 949, 983, 1008, 1017, 1020, 1056, 1070, 1076, 1100, 1113, 1128, 1138, 1158, 1164, 1176, 1185, 1193, 1202, 1253, 1273, 1296, 1301, 1310, 1313, 1325, 1338, 1343, 1347, 1367, 1387, 1396, 1405, 1410, 1422, 1448, 1458, 1466, 1472, 1497, 1501, 1511, 1520, 1521, 1753, 1767, 3040, 3049, 3069, 3071, 3083, 3084, 3084, 3141, 3146, 3147, 3159, 3164, 3182, 3535, 3785
Zero-point energy: 744.2 kJ/mol
Entropy at 298.15 K (vibrations below 60 cm^-1 counted as 60): 632.1 J/(mol K)
Rotational constants (GHz): 0.336, 0.234, 0.217